## Proton affinities of C=NC(=O)CC(=O)OC, computed (isolated molecules, 298.15 K, from a machine-learned potential, ±0.5 kcal/mol)

ion formed: atom; proton affinity (kcal/mol)
- C=[NH+]C(=O)CC(=O)OC: N; 213.8
- C=NC(=O)CC(=[OH+])OC: O; 208.3